Conformers, calculated (isolated molecules, atoms numbered as in the SMILES, hydrogens last, ±0.1 kcal/mol):

O=C/C=C\CC(=O)O:

conformer: shape, relative energy (kcal/mol)
- 1: O1-C2-C3-C4 -1°; C3-C4-C5-C6 -179°; C4-C5-C6-O7 0°; C5-C6-O8-H14 180°, 0.00
- 2: O1-C2-C3-C4 24°; C3-C4-C5-C6 -93°; C4-C5-C6-O7 -101°; C5-C6-O8-H14 0°; hydrogen bond O8-H···O1 1.79 Å, 0.20
- 3: O1-C2-C3-C4 179°; C3-C4-C5-C6 144°; C4-C5-C6-O7 8°; C5-C6-O8-H14 -179°, 0.78
- 4: O1-C2-C3-C4 -180°; C3-C4-C5-C6 102°; C4-C5-C6-O7 89°; C5-C6-O8-H14 177°, 1.60

O=C/C=C/Cc1ccccc1:

- 1: O1-C2-C3-C4 -180°; C3-C4-C5-C6 -1°; C4-C5-C6-C7 -89°, 0.00
- 2: O1-C2-C3-C4 180°; C3-C4-C5-C6 -121°; C4-C5-C6-C7 -99°, 0.25
- 3: O1-C2-C3-C4 0°; C3-C4-C5-C6 0°; C4-C5-C6-C7 -89°, 1.80
- 4: O1-C2-C3-C4 -1°; C3-C4-C5-C6 -122°; C4-C5-C6-C7 -129°, 2.47
- 5: O1-C2-C3-C4 2°; C3-C4-C5-C6 -118°; C4-C5-C6-C7 -91°, 2.54

O=C/C=C/Cl:

- 1: O1-C2-C3-C4 -180°, 0.00
- 2: O1-C2-C3-C4 0°, 1.50

O=C/C=C\Cl:

- 1: O1-C2-C3-C4 180°, 0.00
- 2: O1-C2-C3-C4 0°, 3.18

O=C/C=C/O:

- 1: O1-C2-C3-C4 -180°; C3-C4-O5-H9 0°, 0.00
- 2: O1-C2-C3-C4 -180°; C3-C4-O5-H9 -179°, 1.29
- 3: O1-C2-C3-C4 0°; C3-C4-O5-H9 0°, 1.82
- 4: O1-C2-C3-C4 0°; C3-C4-O5-H9 180°, 2.39

O=C/C=C\OS(=O)(=O)O:

- 1: O1-C2-C3-C4 30°; C3-C4-O5-S6 -108°; C4-O5-S6-O7 -177°; O5-S6-O9-H13 31°; hydrogen bond O9-H···O1 1.69 Å, 0.00
- 2: O1-C2-C3-C4 0°; C3-C4-O5-S6 -63°; C4-O5-S6-O7 -136°; O5-S6-O9-H13 -62°; hydrogen bond O9-H···O1 1.64 Å, 0.18
- 3: O1-C2-C3-C4 -179°; C3-C4-O5-S6 163°; C4-O5-S6-O7 35°; O5-S6-O9-H13 -83°, 1.76
- 4: O1-C2-C3-C4 180°; C3-C4-O5-S6 180°; C4-O5-S6-O7 -64°; O5-S6-O9-H13 -89°, 3.50